Calculated effects of one substituent (gas phase, 298.15 K, ±2 kJ/mol):

Bond dissociation enthalpy:

substituent     molecule            product                    bond dissociation enthalpy (kJ/mol)
H               C=CC(C)O            C=C[CH]C + [OH]            338
methylsulfonyl  C=CC(O)CS(C)(=O)=O  C=C[CH]CS(C)(=O)=O + [OH]  341
methyl          C=CC(O)CC           C=C[CH]CC + [OH]           343
fluoromethyl    C=CC(O)CCF          C=C[CH]CCF + [OH]          344
phenyl          C=CC(O)Cc1ccccc1    C=C[CH]Cc1ccccc1 + [OH]    345
ethynyl         C#CCC(O)C=C         C#CC[CH]C=C + [OH]         347
methoxy         C=CC(O)COC          C=C[CH]COC + [OH]          348

Deprotonation enthalpy:

substituent      molecule                     product                          deprotonation enthalpy (kJ/mol)
nitro            CC(=O)OCC(=O)NC[N+](=O)[O-]  CC(=O)OCC(=O)N[CH-][N+](=O)[O-]  1425
formyl           CC(=O)OCC(=O)NCC=O           CC(=O)OCC(=O)N[CH-]C=O           1446
acetyl           CC(=O)CNC(=O)COC(C)=O        CC(=O)[CH-]NC(=O)COC(C)=O        1457
carboxy          CC(=O)OCC(=O)NCC(=O)O        CC(=O)OCC(=O)N[CH-]C(=O)O        1476
cyano            CC(=O)OCC(=O)NCC#N           CC(=O)OCC(=O)N[CH-]C#N           1487
methoxycarbonyl  COC(=O)CNC(=O)COC(C)=O       COC(=O)[CH-]NC(=O)COC(C)=O       1490
methylsulfonyl   CC(=O)OCC(=O)NCS(C)(=O)=O    CC(=O)OCC(=O)N[CH-]S(C)(=O)=O    1500
carbamoyl        CC(=O)OCC(=O)NCC(N)=O        CC(=O)OCC(=O)N[CH-]C(N)=O        1505

Hydrolysis of the C(=O)-O bond with O:

substituent      molecule                  product                       reaction enthalpy (kJ/mol)
carbamoyl        NC(=O)C(O)C(=O)OCF        NC(=O)C(O)C(=O)O + OCF        -20
acetamido        CC(=O)NC(O)C(=O)OCF       CC(=O)NC(O)C(=O)O + OCF       -17
acetyl           CC(=O)C(O)C(=O)OCF        CC(=O)C(O)C(=O)O + OCF        -13
formyl           O=CC(O)C(=O)OCF           O=CC(O)C(=O)O + OCF           -12
aminomethyl      NCC(O)C(=O)OCF            NCC(O)C(=O)O + OCF            -11
methylsulfonyl   CS(=O)(=O)C(O)C(=O)OCF    CS(=O)(=O)C(O)C(=O)O + OCF    -5
ethynyl          C#CC(O)C(=O)OCF           C#CC(O)C(=O)O + OCF           -3
trifluoromethyl  O=C(OCF)C(O)C(F)(F)F      O=C(O)C(O)C(F)(F)F + OCF      -2
fluoro           O=C(OCF)C(O)F             O=C(O)C(O)F + OCF             -2
vinyl            C=CC(O)C(=O)OCF           C=CC(O)C(=O)O + OCF           -2
nitro            O=C(OCF)C(O)[N+](=O)[O-]  O=C(O)C(O)[N+](=O)[O-] + OCF  -2
mercapto         O=C(OCF)C(O)S             O=C(O)C(O)S + OCF             -2
methyl           CC(O)C(=O)OCF             CC(O)C(=O)O + OCF             -2
bromo            O=C(OCF)C(O)Br            O=C(O)C(O)Br + OCF            -2
phenyl           O=C(OCF)C(O)c1ccccc1      O=C(O)C(O)c1ccccc1 + OCF      -1
ethyl            CCC(O)C(=O)OCF            CCC(O)C(=O)O + OCF            -1
methylthio       CSC(O)C(=O)OCF            CSC(O)C(=O)O + OCF            -1
benzyl           O=C(OCF)C(O)Cc1ccccc1     O=C(O)C(O)Cc1ccccc1 + OCF     -1
tert-butyl       CC(C)(C)C(O)C(=O)OCF      CC(C)(C)C(O)C(=O)O + OCF      0
hydroxy          O=C(OCF)C(O)O             O=C(O)C(O)O + OCF             1